Reaction enthalpies from bond strengths (computed, gas phase, 298.15 K, bond dissociation enthalpies in kJ/mol, machine-learned potential, ±2 kJ/mol)

C=Cc1ccc(C(N)=O)s1 + bromine, BrBr -> C=CBr + NC(=O)c1ccc(Br)s1: ΔH 19.2 kJ/mol
  broken: C-C in C=Cc1ccc(C(N)=O)s1 509.5, Br-Br in bromine, BrBr 192.5
  formed: C-Br in C=CBr 333.9, C-Br in NC(=O)c1ccc(Br)s1 348.9

C#CCN(C)C + hydrogen sulfide, S -> methanethiol, CS + C#CCNC: ΔH 4.6 kJ/mol
  broken: C-N in C#CCN(C)C 337.4, S-H in hydrogen sulfide, S 380.5
  formed: C-S in methanethiol, CS 311.1, N-H in C#CCNC 402.2

COC(C)(CC(C)=O)OC + hydrogen sulfide, S -> COC(CS)(CC(C)=O)OC + hydrogen, [H][H]: ΔH 58.6 kJ/mol
  broken: C-H in COC(C)(CC(C)=O)OC 431.7, S-H in hydrogen sulfide, S 380.5
  formed: C-S in COC(CS)(CC(C)=O)OC 318.2, H-H in hydrogen, [H][H] 435.4

COC(=O)C1CC(C)CO1 + chlorine, ClCl -> COC(=O)C1CC(Cl)CO1 + chloromethane, CCl: ΔH -84.1 kJ/mol
  broken: C-C in COC(=O)C1CC(C)CO1 368.5, Cl-Cl in chlorine, ClCl 242.0
  formed: C-Cl in COC(=O)C1CC(Cl)CO1 344.9, C-Cl in chloromethane, CCl 349.7

CC(=O)C(N)C(=O)NC[N+](=O)[O-] + water, O -> O=[N+]([O-])CO + CC(=O)C(N)C(N)=O: ΔH 32.0 kJ/mol
  broken: C-N in CC(=O)C(N)C(=O)NC[N+](=O)[O-] 420.0, O-H in water, O 496.4
  formed: C-O in O=[N+]([O-])CO 403.9, N-H in CC(=O)C(N)C(N)=O 480.5